Molecules heated until they break, 1.5 ps at each temperature, computed:

SMILES	first breaks at (K)	bonds broken	pieces
CC(C)(C)C12CC(C3CC3)(C1)C2	4000	5 C–C and 3 C–H	C4H8, C5H5, C2H2, CH3 and 2 H
ONOOOPc1ccc2c(c1)C1(POOONO)c3ccccc3C2c2ccccc21	1000	N–O and 2 O–O	C20H14O3P2, H2NO2, H2NO and O2
Cl/N=N/Nc1ccc2c(c1)C1(N/N=N/Cl)c3ccccc3C2(N/N=N/Cl)c2ccccc21	1800	Cl–N and N–N	C20H14Cl2N7, N2 and Cl
BC12CC(Oc3ccc(C(F)(F)F)cc3)(C1)C2	4000	3 C–C and C–O	C7H4F3, C3H4O and C2H4B
CO/N=N/OOC12CC3CC(C1)CC(OO/N=N/OC)(C3)C2	1800	C–C, 3 N–O and O–O	C10H14O3, 2 CH3O, N2O (nitrous oxide) and N2 (nitrogen)
Br/N=N/NNC1CC(NN/N=N/Br)C1NN/N=N/Br	1000	3 Br–N and 3 N–N	C4H11N6, 3 N2 (nitrogen) and 3 Br
OC(F)(F)C(F)(F)N(C(F)(F)C(O)(F)F)C(F)(F)C(O)(F)F	4000	C–F and O–H	C6H2F11NO3 and HF
ClSSNc1c(NSSCl)c(NSSCl)c2c(NSSCl)c(NSSCl)c(NSSCl)c(NSSCl)c2c1NSSCl	2500	6 N–S	C10H8Cl2N8S4 and 6 S2Cl